Deprotonation enthalpies of O=[N+]([O-])c1c[nH]c(C2CC2)n1 (calculated, isolated molecules, 298.15 K, ±0.5 kcal/mol)

ion formed: atom; deprotonation enthalpy (kcal/mol)
- O=[N+]([O-])c1c[n-]c(C2CC2)n1: N; 327.8